Computed vibrations (isolated molecules, harmonic)

CC(C)(C)[C@@]12CCS[C@@H]1SC[C@@H](CC[C@H]1CCCOC1)C2, C18H32OS2

Frequencies (harmonic, cm-1): 21, 23, 39, 46, 78, 83, 115, 140, 168, 179, 184, 195, 210, 213, 244, 255, 272, 285, 295, 325, 333, 341, 361, 376, 386, 402, 417, 429, 454, 460, 462, 487, 518, 532, 550, 560, 620, 714, 721, 742, 764, 787, 799, 810, 821, 840, 868, 869, 884, 894, 914, 940, 947, 949, 956, 964, 971, 989, 999, 1008, 1026, 1038, 1045, 1054, 1060, 1089, 1089, 1107, 1118, 1135, 1147, 1153, 1172, 1181, 1196, 1209, 1218, 1225, 1227, 1241, 1256, 1259, 1266, 1268, 1280, 1282, 1300, 1309, 1314, 1326, 1332, 1340, 1342, 1352, 1364, 1369, 1385, 1390, 1395, 1404, 1405, 1412, 1416, 1423, 1439, 1474, 1478, 1483, 1485, 1486, 1489, 1492, 1493, 1498, 1500, 1503, 1504, 1512, 1516, 1519, 1528, 2956, 2973, 3000, 3002, 3009, 3013, 3016, 3032, 3037, 3038, 3041, 3043, 3048, 3049, 3060, 3067, 3070, 3080, 3088, 3093, 3101, 3101, 3103, 3107, 3108, 3109, 3111, 3115, 3119, 3121, 3130, 3133
Zero-point energy: 299.6 kcal/mol
Entropy at 298.15 K (vibrations below 60 cm^-1 counted as 60): 637.5 J/(mol K)
Rotational constants (GHz): 0.484, 0.117, 0.110

COC(=O)N(C(=O)[C@@H]1CSC[C@@]2(Br)SC[C@H]12)c1cnccn1, C13H14BrN3O3S2

Frequencies (harmonic, cm-1): 23, 29, 39, 58, 76, 87, 90, 112, 130, 139, 146, 155, 182, 191, 226, 233, 254, 291, 316, 327, 333, 357, 390, 424, 432, 451, 478, 519, 527, 553, 583, 624, 635, 676, 686, 722, 733, 765, 778, 787, 814, 822, 854, 868, 882, 918, 935, 962, 992, 997, 999, 1036, 1037, 1059, 1076, 1093, 1133, 1136, 1160, 1188, 1188, 1195, 1200, 1216, 1217, 1234, 1242, 1248, 1269, 1309, 1314, 1322, 1327, 1352, 1362, 1423, 1438, 1463, 1476, 1484, 1492, 1498, 1508, 1508, 1582, 1625, 1776, 1787, 3005, 3040, 3049, 3056, 3070, 3102, 3131, 3156, 3159, 3178, 3184, 3185, 3187, 3201
Zero-point energy: 167.7 kcal/mol
Entropy at 298.15 K (vibrations below 60 cm^-1 counted as 60): 630.8 J/(mol K)
Rotational constants (GHz): 0.337, 0.163, 0.135

C=C[C@@H](C=O)/C=C/N, C6H9NO

Frequencies (harmonic, cm-1): 59, 78, 95, 176, 218, 225, 331, 365, 394, 464, 519, 618, 632, 746, 828, 840, 944, 965, 975, 1016, 1035, 1075, 1093, 1172, 1213, 1274, 1298, 1329, 1335, 1390, 1414, 1452, 1655, 1691, 1730, 1778, 2924, 2988, 3146, 3149, 3169, 3176, 3242, 3567, 3674
Zero-point energy: 87.9 kcal/mol
Entropy at 298.15 K (vibrations below 60 cm^-1 counted as 60): 394.3 J/(mol K)
Rotational constants (GHz): 2.881, 1.261, 0.938

C=C[C@@H](C=O)/C=C\N, C6H9NO

Frequencies (harmonic, cm-1): 69, 95, 143, 186, 239, 276, 292, 384, 454, 523, 538, 623, 656, 665, 711, 945, 949, 958, 968, 1018, 1052, 1088, 1101, 1159, 1218, 1253, 1288, 1324, 1328, 1408, 1431, 1466, 1667, 1696, 1710, 1753, 2941, 3043, 3140, 3151, 3186, 3213, 3242, 3539, 3685
Zero-point energy: 88.3 kcal/mol
Entropy at 298.15 K (vibrations below 60 cm^-1 counted as 60): 383.3 J/(mol K)
Rotational constants (GHz): 3.088, 1.430, 1.117

CP(C)[C@@H](CCO)c1ccccc1, C11H17OP

Frequencies (harmonic, cm-1): 39, 45, 50, 83, 104, 148, 187, 198, 215, 225, 235, 250, 273, 289, 319, 407, 412, 485, 534, 584, 627, 687, 712, 725, 728, 771, 827, 833, 860, 865, 883, 916, 927, 942, 966, 987, 1004, 1017, 1049, 1071, 1076, 1100, 1105, 1170, 1172, 1199, 1203, 1229, 1267, 1294, 1313, 1325, 1333, 1350, 1374, 1387, 1453, 1465, 1468, 1475, 1478, 1483, 1487, 1526, 1530, 1629, 1649, 3012, 3022, 3024, 3037, 3042, 3055, 3089, 3110, 3111, 3129, 3130, 3171, 3174, 3185, 3194, 3205, 3859
Zero-point energy: 160.9 kcal/mol
Entropy at 298.15 K (vibrations below 60 cm^-1 counted as 60): 506.2 J/(mol K)
Rotational constants (GHz): 0.837, 0.559, 0.411

CC(=O)[C@@H]1N[C@@H]1c1ccc(N)cc1, C10H12N2O

Frequencies (harmonic, cm-1): 34, 44, 82, 110, 141, 170, 245, 271, 282, 348, 384, 396, 417, 435, 528, 536, 610, 621, 641, 651, 718, 744, 808, 826, 832, 852, 868, 934, 949, 968, 977, 1015, 1033, 1070, 1091, 1124, 1148, 1149, 1188, 1206, 1232, 1240, 1310, 1315, 1339, 1362, 1389, 1420, 1428, 1473, 1476, 1484, 1565, 1633, 1658, 1676, 1757, 3042, 3112, 3140, 3160, 3165, 3166, 3175, 3182, 3208, 3468, 3568, 3671
Zero-point energy: 129.0 kcal/mol
Entropy at 298.15 K (vibrations below 60 cm^-1 counted as 60): 456.9 J/(mol K)
Rotational constants (GHz): 1.566, 0.478, 0.453